# Computed electron affinities of radicals (gas phase, 298.15 K, ±2 kJ/mol)

| radical | anion | electron affinity (kJ/mol) |
| --- | --- | --- |
| CN(C)CNC(=O)[C](N)C(N)=O | CN(C)CNC(=O)[C-](N)C(N)=O | 190.6 |
| C[Si](C)(C)CN1C[N]C(O)(F)C1 | C[Si](C)(C)CN1C[N-]C(O)(F)C1 | 192.0 |
| C=CCC(=C=O)C([NH])=O | C=CCC(=C=O)C([NH-])=O | 296.8 |
| CN(C)CNC(=O)C(N)C([NH])=O | CN(C)CNC(=O)C(N)C([NH-])=O | 310.3 |
| CN(C)C[N]C(=O)C(N)C(N)=O | CN(C)C[N-]C(=O)C(N)C(N)=O | 326.1 |